**Acidities, computed (gas phase, 298.15 K, from a machine-learned potential, ±2 kJ/mol)**

**Cc1ccc(COS(C)(=O)=O)cc1**

| ion formed | atom | deprotonation enthalpy (kJ/mol) |
| --- | --- | --- |
| [CH2-]S(=O)(=O)OCc1ccc(C)cc1 | C | 1516.7 |

**C#CCCO[N+](=O)[O-]**

| ion formed | atom | deprotonation enthalpy (kJ/mol) |
| --- | --- | --- |
| [C-]#CCCO[N+](=O)[O-] | C | 1547.4 |

**C#CCO[N+](=O)[O-]**

| ion formed | atom | deprotonation enthalpy (kJ/mol) |
| --- | --- | --- |
| [C-]#CCO[N+](=O)[O-] | C | 1522.4 |

**CC(=O)CCO[N+](=O)[O-]**

| ion formed | atom | deprotonation enthalpy (kJ/mol) |
| --- | --- | --- |
| [CH2-]C(=O)CCO[N+](=O)[O-] | C | 1488.5 |

**CC(=O)NCO[N+](=O)[O-]**

| ion formed | atom | deprotonation enthalpy (kJ/mol) |
| --- | --- | --- |
| CC(=O)[N-]CO[N+](=O)[O-] | N | 1444.4 |
| [CH2-]C(=O)NCO[N+](=O)[O-] | C | 1514.6 |